**Conformers of C[C@]1(/N=N/[C@H]2C[C@@](S)(CN)S2)CCC[C@@H](CCS(N)(=O)=O)CC1, computed (gas phase, atoms numbered as in the SMILES, hydrogens last, ±0.4 kJ/mol)**

conformer: shape, relative energy (kJ/mol)
- 1: C1-C2-N3-N4 -7°; N3-N4-C5-C6 144°; C6-C7-S8-H30 -172°; C6-C7-C9-N10 46°; C7-C9-N10-H33 -178°, 0.00
- 2: C1-C2-N3-N4 -8°; N3-N4-C5-C6 -130°; C6-C7-S8-H30 -58°; C6-C7-C9-N10 52°; C7-C9-N10-H33 53°, 1.42
- 3: C1-C2-N3-N4 -4°; N3-N4-C5-C6 138°; C6-C7-S8-H30 178°; C6-C7-C9-N10 -69°; C7-C9-N10-H33 69°, 2.45
- 4: C1-C2-N3-N4 147°; N3-N4-C5-C6 149°; C6-C7-S8-H30 173°; C6-C7-C9-N10 54°; C7-C9-N10-H33 57°, 3.71
- 5: C1-C2-N3-N4 -1°; N3-N4-C5-C6 149°; C6-C7-S8-H30 -162°; C6-C7-C9-N10 -66°; C7-C9-N10-H33 -54°, 11.10